Electron affinities of radicals, calculated (isolated molecules, 298.15 K, ±0.02 eV)

| radical | anion | electron affinity (eV) |
| --- | --- | --- |
| [NH]C(O)Cc1ncno1 | [NH-]C(O)Cc1ncno1 | 1.841 |
| NC([O])Cc1ncno1 | NC([O-])Cc1ncno1 | 2.638 |